Computed enthalpies of isomers (gas phase, 298.15 K)

C11H14O (±0.2 kcal/mol)

| isomer | enthalpy above the lowest of these (kcal/mol) |
| --- | --- |
| C[C@H](O)/C=C/Cc1ccccc1 | 0.0 |
| C[C@H](O)/C=C\Cc1ccccc1 | 1.7 |

C8H18O2S (±0.5 kcal/mol)

| isomer | enthalpy above the lowest of these (kcal/mol) |
| --- | --- |
| C[C@H](CC(C)(C)C)S(C)(=O)=O | 0.0 |
| CC(C)CC[C@H](C)S(C)(=O)=O | 1.2 |
| C[C@H](CS(C)(=O)=O)C(C)(C)C | 1.6 |
| CC(C)C[C@H](C)CS(C)(=O)=O | 2.2 |
| CC(C)[C@H](C)CCS(C)(=O)=O | 2.8 |
| CCCCCCCS(C)(=O)=O | 4.1 |
| CO[C@](O)(CSC)C(C)(C)C | 6.4 |
| CO[C@](O)(CC(C)(C)C)SC | 7.6 |

C3H8FOP (±0.3 kcal/mol)

| isomer | enthalpy above the lowest of these (kcal/mol) |
| --- | --- |
| COCC[P@H]F | 0.0 |
| OC[P@H]CCF | 13.1 |
| OCC[P@H]CF | 14.0 |